Torsional energies, calculated (isolated molecules, the rest relaxed at each angle, atoms numbered as in the SMILES, hydrogens last, ±0.004 eV)

**C[Si](C)(C)c1ccccn1**

| C1-Si2-C5-C6 angle (degrees) | relative energy (eV) |
| --- | --- |
| -165 | 0.039 |
| -150 | 0.024 |
| -135 | 0.007 |
| -120 | 0.000 |
| -105 | 0.007 |
| -90 | 0.024 |
| -75 | 0.038 |
| -60 | 0.043 |
| -45 | 0.039 |
| -30 | 0.026 |
| -15 | 0.008 |
| 0 | 0.000 |
| 15 | 0.008 |
| 30 | 0.026 |
| 45 | 0.039 |
| 60 | 0.043 |
| 75 | 0.038 |
| 90 | 0.024 |
| 105 | 0.007 |
| 120 | 0.000 |
| 135 | 0.007 |
| 150 | 0.024 |
| 165 | 0.039 |
| 180 | 0.043 |

**CS(=O)(=O)[C@@H]1N[C@@H]1c1ccccc1**

| N6-C7-C8-C9 angle (degrees) | relative energy (eV) |
| --- | --- |
| -165 | 0.026 |
| -150 | 0.005 |
| -135 | 0.001 |
| -120 | 0.022 |
| -105 | 0.060 |
| -90 | 0.110 |
| -75 | 0.150 |
| -60 | 0.149 |
| -45 | 0.125 |
| -30 | 0.097 |
| -15 | 0.070 |
| 0 | 0.048 |
| 15 | 0.029 |
| 30 | 0.008 |
| 45 | 0.000 |
| 60 | 0.015 |
| 75 | 0.050 |
| 90 | 0.103 |
| 105 | 0.150 |
| 120 | 0.147 |
| 135 | 0.121 |
| 150 | 0.093 |
| 165 | 0.065 |
| 180 | 0.045 |